## Calculated isomers of C7H14ClN (isolated molecules, 298.15 K, ±0.8 kJ/mol)

| isomer | relative enthalpy (kJ/mol) |
| --- | --- |
| C/N=C(/CCCl)C(C)C | 0.0 |
| C/N=C(\CCCl)C(C)C | 2.0 |